Computed heats of reaction (gas phase, 298.15 K, ±0.5 kcal/mol)

reaction,type,reaction enthalpy (kcal/mol)
O=[N+]([O-])C1CCC1 (nitrocyclobutane) + 3 [H][H] (hydrogen) -> NC1CCC1 (aminocyclobutane) + 2 O (water),reduction of the nitro group with hydrogen,-103.1
O=[N+]([O-])C1CCC1 (nitrocyclobutane) + [H][H] (hydrogen) -> CCC(C)[N+](=O)[O-],opening of the four-membered ring with hydrogen,-36.9
O=[N+]([O-])C1CCC1 (nitrocyclobutane) + ClCl (chlorine) -> O=[N+]([O-])C1(Cl)CCC1 + Cl (hydrogen chloride),chlorination of a saturated carbon,-26.5
O=[N+]([O-])C1CCC1 (nitrocyclobutane) + ClCl (chlorine) -> O=[N+]([O-])C1CC(Cl)C1 + Cl (hydrogen chloride),chlorination of a saturated carbon,-29.9
O=[N+]([O-])C1CCC1 (nitrocyclobutane) + [H][H] (hydrogen) -> CCCC[N+](=O)[O-],opening of the four-membered ring with hydrogen,-33.4